**Computed bond dissociation enthalpies (gas phase, 298.15 K, ±0.4 kcal/mol)**

Oc1cscn1:

bond	radicals formed	bond dissociation enthalpy (kcal/mol)
C-O	[OH] + [c]1cscn1	115.5
O-H	[O]c1cscn1 + [H]	85.7
C-H	Oc1[c]scn1 + [H]	120.7
C-H	Oc1cs[c]n1 + [H]	112.8

CCCN=[N+]=[N-]:

bond	radicals formed	bond dissociation enthalpy (kcal/mol)
C-C	[CH3] + [CH2]CN=[N+]=[N-]	90.7
C-C	[CH2]C + [CH2]N=[N+]=[N-]	81.1
C-N	[CH2]CC + [N]=[N+]=[N-]	72.5
C-H	[CH2]CCN=[N+]=[N-] + [H]	101.9
C-H	C[CH]CN=[N+]=[N-] + [H]	99.9
C-H	CC[CH]N=[N+]=[N-] + [H]	91.1

[N-]=[N+]=NCCN:

bond	radicals formed	bond dissociation enthalpy (kcal/mol)
C-N	[N]=[N+]=[N-] + [CH2]CN	73.4
C-C	[CH2]N=[N+]=[N-] + [CH2]N	75.1
C-N	[CH2]CN=[N+]=[N-] + [NH2]	87.3
C-H	[N-]=[N+]=N[CH]CN + [H]	91.6
C-H	[N-]=[N+]=NC[CH]N + [H]	91.4
N-H	[N-]=[N+]=NCC[NH] + [H]	100.4

O=Cc1ncns1:

bond	radicals formed	bond dissociation enthalpy (kcal/mol)
C-C	[CH]=O + [c]1ncns1	96.4
C-H	O=[C]c1ncns1 + [H]	93.1
C-H	O=Cc1n[c]ns1 + [H]	114.4

CC1=CC1C(=O)O:

bond	radicals formed	bond dissociation enthalpy (kcal/mol)
C-C	[CH3] + O=C(O)C1[C]=C1	105.5
C-C	CC1=C[CH]1 + O=[C]O	95.8
C-O	CC1=CC1[C]=O + [OH]	109.0
C-H	[CH2]C1=CC1C(=O)O + [H]	89.1
C-H	CC1=[C]C1C(=O)O + [H]	110.2
C-H	CC1=C[C]1C(=O)O + [H]	97.1
O-H	CC1=CC1C([O])=O + [H]	108.6